Conformers of C=CCCCCCN(C)C, computed (gas phase, atoms numbered as in the SMILES, hydrogens last, ±0.004 eV):

conformer,shape,relative energy (eV)
1,C1-C2-C3-C4 122°; C2-C3-C4-C5 -60°; C3-C4-C5-C6 -58°; C4-C5-C6-C7 -55°; C5-C6-C7-N8 -53°,0.000
2,C1-C2-C3-C4 0°; C2-C3-C4-C5 -179°; C3-C4-C5-C6 175°; C4-C5-C6-C7 60°; C5-C6-C7-N8 52°,0.005
3,C1-C2-C3-C4 118°; C2-C3-C4-C5 179°; C3-C4-C5-C6 180°; C4-C5-C6-C7 -179°; C5-C6-C7-N8 -173°,0.007
4,C1-C2-C3-C4 121°; C2-C3-C4-C5 -65°; C3-C4-C5-C6 -178°; C4-C5-C6-C7 -180°; C5-C6-C7-N8 175°,0.009
5,C1-C2-C3-C4 -118°; C2-C3-C4-C5 -179°; C3-C4-C5-C6 -174°; C4-C5-C6-C7 -66°; C5-C6-C7-N8 -169°,0.034